**Effects of one substituent (calculated, gas phase, 298.15 K, machine-learned potential, ±2 kJ/mol)**

Bond dissociation enthalpy:

substituent	molecule	product	bond dissociation enthalpy (kJ/mol)
dihydroxyboryl	CC(CCCl)OC(=O)CB(O)O	C[CH]OC(=O)CB(O)O + [CH2]CCl	371.0
H	CC(=O)OC(C)CCCl	C[CH]OC(C)=O + [CH2]CCl	372.6
formyl	CC(CCCl)OC(=O)CC=O	C[CH]OC(=O)CC=O + [CH2]CCl	374.4
nitro	CC(CCCl)OC(=O)C[N+](=O)[O-]	C[CH]OC(=O)C[N+](=O)[O-] + [CH2]CCl	374.9
trifluoromethyl	CC(CCCl)OC(=O)CC(F)(F)F	C[CH]OC(=O)CC(F)(F)F + [CH2]CCl	375.5

Deprotonation enthalpy:

substituent	molecule	product	deprotonation enthalpy (kJ/mol)
4-(trifluoromethyl)phenyl	CC(=O)CC(=O)c1ccc(C(F)(F)F)cc1	CC(=O)[CH-]C(=O)c1ccc(C(F)(F)F)cc1	1385.6
fluoromethyl	CC(=O)CC(=O)CF	CC(=O)[CH-]C(=O)CF	1404.8
trimethylsilyl	CC(=O)CC(=O)[Si](C)(C)C	CC(=O)[CH-]C(=O)[Si](C)(C)C	1405.6
aminomethyl	CC(=O)CC(=O)CN	CC(=O)[CH-]C(=O)CN	1415.5
amino	CC(=O)CC(N)=O	CC(=O)[CH-]C(N)=O	1426.4

Proton affinity:

substituent	molecule	product	proton affinity (kJ/mol)
H	COC(=O)CO[N+](=O)[O-]	C[OH+]C(=O)CO[N+](=O)[O-]	715.8
ethynyl	C#CCOC(=O)CO[N+](=O)[O-]	C#CC[OH+]C(=O)CO[N+](=O)[O-]	718.8
formyl	O=CCOC(=O)CO[N+](=O)[O-]	O=CC[OH+]C(=O)CO[N+](=O)[O-]	729.7
vinyl	C=CCOC(=O)CO[N+](=O)[O-]	C=CC[OH+]C(=O)CO[N+](=O)[O-]	736.3
benzyl	O=C(CO[N+](=O)[O-])OCCc1ccccc1	O=C(CO[N+](=O)[O-])[OH+]CCc1ccccc1	763.3